## Enthalpies of isomers (calculated, gas phase, 298.15 K)

### C8H9Cl (±0.8 kJ/mol)

| isomer | enthalpy above the lowest of these (kJ/mol) |
| --- | --- |
| C=C[C@H]1C=C[C@@H](Cl)C=C1 | 0 |
| C=C[C@H]1C=C[C@H](Cl)C=C1 | 0 |

### C9H10N6O (±1.1 kJ/mol)

| isomer | enthalpy above the lowest of these (kJ/mol) |
| --- | --- |
| COc1cccc(N)c1/N=C/c1nn[nH]n1 | 0 |
| COc1cccc(N)c1/N=C\c1nn[nH]n1 | 13 |

### C21H29NSi (±1.4 kJ/mol)

| isomer | enthalpy above the lowest of these (kJ/mol) |
| --- | --- |
| C#C[C@@]1(/C=C/[C@H]2Cc3cccnc3C2)CCC[C@@H]([Si](C)(C)C)C1 | 3 |
| C#C[C@@]1(/C=C/[C@H]2Cc3cccnc3C2)CCC[C@H]([Si](C)(C)C)C1 | 0 |
| C#C[C@@]1(/C=C/[C@@H]2Cc3cccnc3C2)CCC[C@H]([Si](C)(C)C)C1 | 0 |

### C14H21ClN2O2S2 (±4 kJ/mol)

| isomer | enthalpy above the lowest of these (kJ/mol) |
| --- | --- |
| CO[C@@H]1C[C@@](S)(C#N)[C@@H]2OCC[C@@H]3NCS[C@H]3[C@@H]2C[C@H]1Cl | 67 |
| CCOc1ccc(CN[C@@H]2SC[C@H](CCO)[C@H]2S)nc1Cl | 0 |
| O=C(N[C@@H]1CCCSC1)[C@@H]1CC[C@]2(Cl)CSC[C@]12/C=N/O | 2 |